## Calculated reaction enthalpies from bond strengths (gas phase, 298.15 K, bond dissociation enthalpies in kJ/mol, from a machine-learned potential, ±2 kJ/mol)

CSCC(O)CC(F)(F)F + N -> NCC(F)(F)F + CSCCO: ΔH 48.8 kJ/mol
  broken: C-C in CSCC(O)CC(F)(F)F 365.3, N-H in N 448.6
  formed: C-N in NCC(F)(F)F 374.2, C-H in CSCCO 390.9